**Calculated reaction energies (isolated molecules, 298.15 K, ±4 kJ/mol)**

{"reaction": "Nc1ccc(C(O)C=CCO)cc1 + O[N+](=O)[O-] -> Nc1ccc(C(O)C=CCO)c([N+](=O)[O-])c1 + O", "type": "nitration of the aromatic ring with nitric acid", "reaction_enthalpy_kj_per_mol": -120.2}